# Bond strengths (computed, gas phase, 298.15 K, ±0.02 eV)

## C#CC(=O)C=CCO

bond: radicals formed; bond dissociation enthalpy (eV)
C-C: [C]#C + O=[C]C=CCO; 5.003
C-C: C#C[C]=O + [CH]=CCO; 4.214
C-C: [CH]=CC(=O)C#C + [CH2]O; 4.295
C-O: C#CC(=O)C=C[CH2] + hydroxyl radical, [OH]; 3.315
C-H: [C]#CC(=O)C=CCO + hydrogen atom, [H]; 5.717
C-H: C#CC(=O)[C]=CCO + hydrogen atom, [H]; 4.838
C-H: C#CC(=O)C=[C]CO + hydrogen atom, [H]; 4.690
C-H: C#CC(=O)C=C[CH]O + hydrogen atom, [H]; 2.925
O-H: C#CC(=O)C=CC[O] + hydrogen atom, [H]; 4.587

## Nc1ccc(CC(O)CO)cc1

C-N: amino radical, [NH2] + OCC(O)Cc1cc[c]cc1; 4.523
C-C: Nc1cc[c]cc1 + [CH2]C(O)CO; 4.565
C-C: [CH2]c1ccc(N)cc1 + O[CH]CO; 3.239
C-O: Nc1ccc(C[CH]CO)cc1 + hydroxyl radical, [OH]; 4.276
C-C: Nc1ccc(C[CH]O)cc1 + [CH2]O; 3.718
C-O: [CH2]C(O)Cc1ccc(N)cc1 + hydroxyl radical, [OH]; 4.188
N-H: [NH]c1ccc(CC(O)CO)cc1 + hydrogen atom, [H]; 3.969
C-H: Nc1[c]cc(CC(O)CO)cc1 + hydrogen atom, [H]; 4.907
C-H: Nc1c[c]c(CC(O)CO)cc1 + hydrogen atom, [H]; 4.874
C-H: Nc1ccc([CH]C(O)CO)cc1 + hydrogen atom, [H]; 3.861
C-H: Nc1ccc(C[C](O)CO)cc1 + hydrogen atom, [H]; 4.111
O-H: Nc1ccc(CC([O])CO)cc1 + hydrogen atom, [H]; 4.622
C-H: Nc1ccc(CC(O)[CH]O)cc1 + hydrogen atom, [H]; 4.128
O-H: Nc1ccc(CC(O)C[O])cc1 + hydrogen atom, [H]; 4.621

## Nc1cocc1CO

C-N: amino radical, [NH2] + OCc1[c]coc1; 4.699
C-C: Nc1[c]coc1 + [CH2]O; 4.668
C-O: [CH2]c1cocc1N + hydroxyl radical, [OH]; 3.588
N-H: [NH]c1cocc1CO + hydrogen atom, [H]; 3.798
C-H: Nc1[c]occ1CO + hydrogen atom, [H]; 5.106
C-H: Nc1co[c]c1CO + hydrogen atom, [H]; 5.170
C-H: Nc1cocc1[CH]O + hydrogen atom, [H]; 3.748
O-H: Nc1cocc1C[O] + hydrogen atom, [H]; 4.568

## CC(C)C1CCN(C(=O)O)C1

C-C: methyl radical, [CH3] + C[CH]C1CCN(C(=O)O)C1; 3.841
C-C: isopropyl radical, C[CH]C + O=C(O)N1C[CH]CC1; 3.783
C-N: CC(C)C1CC[N]C1 + O=[C]O; 4.191
C-O: CC(C)C1CCN([C]=O)C1 + hydroxyl radical, [OH]; 4.723
C-H: [CH2]C(C)C1CCN(C(=O)O)C1 + hydrogen atom, [H]; 4.421
C-H: C[C](C)C1CCN(C(=O)O)C1 + hydrogen atom, [H]; 4.240
C-H: CC(C)[C]1CCN(C(=O)O)C1 + hydrogen atom, [H]; 4.247
C-H: CC(C)C1[CH]CN(C(=O)O)C1 + hydrogen atom, [H]; 4.309
C-H: CC(C)C1C[CH]N(C(=O)O)C1 + hydrogen atom, [H]; 4.003
O-H: CC(C)C1CCN(C([O])=O)C1 + hydrogen atom, [H]; 4.717
C-H: CC(C)C1[CH]N(C(=O)O)CC1 + hydrogen atom, [H]; 4.010

## CC(=O)c1cc(NS(=O)(=O)c2nnon2)c[nH]1

C-C: methyl radical, [CH3] + O=[C]c1cc(NS(=O)(=O)c2nnon2)c[nH]1; 3.831
C-C: acetyl radical, C[C]=O + O=S(=O)(Nc1c[c][nH]c1)c1nnon1; 4.780
C-N: CC(=O)c1c[c]c[nH]1 + [NH]S(=O)(=O)c1nnon1; 4.920
N-S: CC(=O)c1cc([NH])c[nH]1 + O=[S](=O)c1nnon1; 2.862
C-S: CC(=O)c1cc(N[S](=O)=O)c[nH]1 + [c]1nnon1; 3.664
C-H: [CH2]C(=O)c1cc(NS(=O)(=O)c2nnon2)c[nH]1 + hydrogen atom, [H]; 4.197
C-H: CC(=O)c1[c]c(NS(=O)(=O)c2nnon2)c[nH]1 + hydrogen atom, [H]; 5.238
N-H: CC(=O)c1cc([N]S(=O)(=O)c2nnon2)c[nH]1 + hydrogen atom, [H]; 3.800
C-H: CC(=O)c1cc(NS(=O)(=O)c2nnon2)[c][nH]1 + hydrogen atom, [H]; 5.261
N-H: CC(=O)C1=CC(NS(=O)(=O)c2nnon2)=C[N]1 + hydrogen atom, [H]; 4.239